**Electron affinities of radicals, computed (gas phase, 298.15 K, machine-learned potential, ±0.5 kcal/mol)**

| radical | anion | electron affinity (kcal/mol) |
| --- | --- | --- |
| C=C[C](N)C(=O)NCC(F)(F)F | C=C[C-](N)C(=O)NCC(F)(F)F | 38.8 |
| C=CC(N)C(=O)[N]CC(F)(F)F | C=CC(N)C(=O)[N-]CC(F)(F)F | 81.3 |
| [CH2]C(=O)NC(=O)CCC=O | [CH2-]C(=O)NC(=O)CCC=O | 56.7 |
| CC(=O)[N]C(=O)CCC=O | CC(=O)[N-]C(=O)CCC=O | 83.7 |
| CC(=O)NC(=O)[CH]CC=O | CC(=O)NC(=O)[CH-]CC=O | 58.9 |
| CC(=O)NC(=O)C[CH]C=O | CC(=O)NC(=O)C[CH-]C=O | 64.5 |
| CC1CCN(C[O])C1 | CC1CCN(C[O-])C1 | 47.9 |